**Calculated geometry and vibrations (gas phase, Å, at the energy minimum)**

**CCCC(=S)OC(F)(F)F, C5H7F3OS**

Harmonic vibrations (cm^-1): 33, 48, 100, 108, 158, 192, 250, 323, 363, 382, 444, 478, 555, 604, 636, 716, 762, 810, 865, 899, 931, 1058, 1088, 1109, 1175, 1221, 1232, 1265, 1279, 1288, 1329, 1381, 1394, 1427, 1480, 1499, 1509, 1511, 3039, 3049, 3058, 3092, 3116, 3123, 3132
Zero-point energy: 76.5 kcal/mol
Entropy at 298.15 K (vibrations below 60 cm^-1 counted as 60): 426.1 J/(mol K)
Rotational constants (GHz): 1.628, 0.805, 0.670

17
C5H7F3OS
H -2.163 -1.617 -0.468
H -1.658 0.023 1.479
C 1.756 1.842 -0.757
H -0.568 -2.199 1.395
H -0.813 -1.022 -1.427
O 1.118 0.991 0.106
C -1.091 -1.721 -0.637
F 1.331 1.704 -2.001
C -0.244 1.039 0.303
C -0.602 -0.074 1.239
F 3.035 1.511 -0.713
F 1.639 3.107 -0.398
C -0.310 -1.455 0.641
H -0.021 0.059 2.154
H -0.902 -2.728 -1.003
H 0.760 -1.548 0.457
S -1.266 2.088 -0.370

**COC(=O)C[C@@H](NS(=O)(=O)c1ccccc1N)C(C)=O, C12H16N2O5S**

Harmonic vibrations (cm^-1): 17, 24, 38, 46, 53, 86, 96, 122, 146, 151, 156, 170, 202, 226, 231, 263, 303, 311, 330, 353, 377, 382, 419, 436, 458, 476, 503, 532, 548, 556, 577, 584, 596, 621, 635, 659, 705, 744, 751, 768, 798, 856, 870, 891, 924, 953, 976, 998, 1001, 1027, 1043, 1050, 1071, 1080, 1123, 1144, 1170, 1178, 1186, 1187, 1212, 1219, 1243, 1258, 1288, 1294, 1337, 1346, 1352, 1377, 1400, 1408, 1440, 1459, 1463, 1478, 1485, 1494, 1498, 1508, 1523, 1621, 1648, 1675, 1770, 1779, 3038, 3047, 3069, 3076, 3118, 3142, 3154, 3165, 3174, 3185, 3195, 3206, 3219, 3528, 3546, 3670
Zero-point energy: 177.7 kcal/mol
Entropy at 298.15 K (vibrations below 60 cm^-1 counted as 60): 612.4 J/(mol K)
Rotational constants (GHz): 0.616, 0.195, 0.180

36
C12H16N2O5S
N 0.057 -0.155 3.264
H 0.352 3.392 0.245
C -1.219 -0.187 2.746
H -2.030 1.075 4.277
H 4.401 -1.307 -3.390
C -3.529 0.554 2.838
H 0.114 0.133 4.225
H -0.583 1.983 0.842
H 0.176 0.116 -3.268
C 0.333 2.312 0.351
H -0.968 0.141 -1.087
N 0.602 -0.519 0.072
C -2.830 -0.859 1.038
H 4.350 0.452 -3.609
O 0.785 2.295 -1.994
H -3.024 -1.421 0.136
H 0.298 -1.455 -2.473
S -0.295 -1.739 0.674
C -1.535 -0.875 1.560
C -2.250 0.533 3.367
H 1.596 -0.720 0.067
C 3.945 -0.497 -3.952
O 0.573 -2.421 1.589
H 1.157 1.984 0.984
C 2.107 -0.351 -2.528
O 2.521 -0.515 -3.783
H -4.834 -0.136 1.266
O 2.858 -0.202 -1.590
H 0.638 -0.948 3.039
H -4.299 1.117 3.346
C 0.125 0.188 -1.109
H 4.110 -0.625 -5.015
C 0.608 -0.410 -2.421
C 0.465 1.678 -1.004
O -0.943 -2.463 -0.375
C -3.833 -0.145 1.671

**ClC[C@@H]1CCC=C1c1cccs1, C10H11ClS**

Harmonic vibrations (cm^-1): 35, 55, 109, 125, 138, 185, 255, 257, 342, 410, 428, 496, 573, 629, 650, 687, 708, 734, 760, 795, 831, 834, 849, 868, 901, 906, 914, 955, 1001, 1031, 1065, 1073, 1097, 1100, 1173, 1194, 1222, 1245, 1270, 1290, 1299, 1328, 1338, 1353, 1378, 1388, 1477, 1482, 1487, 1504, 1560, 1680, 3017, 3040, 3064, 3079, 3086, 3114, 3148, 3185, 3206, 3224, 3255
Zero-point energy: 115.6 kcal/mol
Entropy at 298.15 K (vibrations below 60 cm^-1 counted as 60): 440.8 J/(mol K)
Rotational constants (GHz): 1.256, 0.474, 0.432

23
C10H11ClS
C -0.085 -0.549 0.007
H 0.736 1.511 -1.810
H -2.396 -2.494 1.001
H 0.075 2.175 0.556
H -1.637 2.399 0.972
C 3.526 -0.277 -1.449
Cl -0.462 1.239 2.630
C 1.467 0.777 -1.507
H -1.421 0.881 -0.906
H -3.055 -0.584 -0.186
C -1.193 0.478 0.087
C -2.389 -0.328 0.636
H 3.221 1.483 -2.659
H 4.560 -0.525 -1.620
S 2.579 -1.230 -0.388
H -1.734 -1.557 2.331
H 0.221 -2.542 0.739
H -2.961 0.246 1.362
C 2.809 0.760 -1.972
C 1.181 -0.252 -0.641
C -1.798 -1.615 1.242
C -0.818 1.685 0.934
C -0.426 -1.680 0.641

**C[C@@H]([C@@H]1C[C@@H](NC(=O)[C@@H]2CCCSC2)OC[C@H]1CO)N(C)C, C16H30N2O3S**

Harmonic vibrations (cm^-1): 19, 25, 32, 47, 64, 70, 99, 106, 108, 140, 158, 176, 196, 202, 231, 237, 248, 257, 261, 268, 283, 284, 293, 312, 335, 338, 356, 399, 409, 433, 454, 465, 484, 495, 518, 527, 557, 657, 680, 696, 708, 739, 748, 792, 812, 824, 829, 841, 877, 883, 912, 928, 940, 958, 966, 972, 992, 1004, 1025, 1041, 1065, 1071, 1078, 1083, 1091, 1104, 1111, 1123, 1124, 1136, 1142, 1160, 1170, 1189, 1196, 1206, 1219, 1225, 1230, 1250, 1252, 1266, 1288, 1292, 1296, 1305, 1313, 1325, 1331, 1337, 1349, 1357, 1363, 1380, 1384, 1388, 1394, 1401, 1408, 1414, 1417, 1418, 1445, 1450, 1469, 1472, 1473, 1486, 1487, 1490, 1498, 1499, 1500, 1511, 1518, 1520, 1525, 1530, 1575, 1756, 2952, 2965, 2993, 3008, 3014, 3028, 3029, 3033, 3035, 3038, 3038, 3042, 3047, 3050, 3069, 3069, 3072, 3074, 3086, 3094, 3104, 3106, 3107, 3111, 3112, 3116, 3120, 3126, 3538, 3848
Zero-point energy: 289.6 kcal/mol
Entropy at 298.15 K (vibrations below 60 cm^-1 counted as 60): 669.2 J/(mol K)
Rotational constants (GHz): 0.474, 0.125, 0.119

52
C16H30N2O3S
H -4.132 2.739 -2.524
C 2.814 1.339 2.465
H 1.232 0.418 0.359
C -0.860 -0.958 1.566
H 5.320 -0.981 1.705
H 2.265 1.183 3.392
H 2.308 2.126 1.904
H 0.452 -0.674 -2.541
C 3.826 1.238 -0.273
C -4.465 1.461 -0.818
H 3.809 1.695 2.729
C -4.885 2.032 -2.168
N 3.904 0.070 0.587
O 0.402 -0.836 -1.597
S -3.583 0.007 -3.546
C -2.736 0.164 0.470
C 5.252 -0.076 1.103
H -1.620 -1.045 2.339
H 0.244 0.548 2.564
H 1.601 -2.525 -1.671
H -4.369 2.265 -0.088
H -5.237 0.790 -0.436
H 5.579 0.775 1.719
C 2.893 0.045 1.652
C -3.153 0.692 -0.894
H 5.948 -0.166 0.269
C -3.257 -0.503 -1.846
C 1.535 -0.357 1.067
H 0.970 -3.057 1.845
H 3.202 -0.762 2.325
H -5.378 1.386 -4.179
H 4.489 1.093 -1.125
H -0.870 -0.045 -0.291
C 0.625 -2.715 0.863
O -0.705 -2.240 0.961
H 0.573 -3.589 0.214
H -2.325 -1.069 -1.868
H 4.126 2.168 0.231
O -3.531 -0.054 1.366
H -5.874 0.261 -2.914
C 0.446 -0.433 2.139
H 2.814 1.369 -0.652
H -5.820 2.586 -2.049
H 0.766 -1.085 2.956
H -4.050 -1.174 -1.508
H 2.620 -2.129 0.503
C 1.582 -1.539 -1.197
H 2.469 -0.983 -1.508
H -2.363 1.351 -1.268
C 1.629 -1.705 0.313
C -5.089 0.954 -3.222
N -1.390 -0.053 0.576

**CC(C)[C@@H]1CCCC[C@@H]1C, C10H20**

Harmonic vibrations (cm^-1): 74, 115, 166, 183, 225, 236, 246, 281, 314, 341, 376, 406, 430, 440, 488, 531, 607, 767, 818, 840, 872, 883, 915, 930, 944, 975, 993, 997, 1011, 1037, 1076, 1089, 1114, 1125, 1149, 1190, 1199, 1201, 1239, 1273, 1288, 1308, 1341, 1348, 1359, 1366, 1373, 1382, 1388, 1399, 1405, 1409, 1420, 1422, 1486, 1489, 1493, 1495, 1504, 1508, 1509, 1514, 1518, 1524, 2965, 3012, 3013, 3016, 3022, 3025, 3028, 3029, 3038, 3042, 3062, 3070, 3077, 3088, 3094, 3100, 3106, 3116, 3117, 3125
Zero-point energy: 178.0 kcal/mol
Entropy at 298.15 K (vibrations below 60 cm^-1 counted as 60): 418.9 J/(mol K)
Rotational constants (GHz): 2.004, 0.978, 0.769

30
C10H20
H 1.106 -0.927 -2.076
H 2.107 -0.144 -0.212
C -1.607 -0.969 1.561
C 1.766 1.806 -1.024
H 2.814 2.099 -1.087
C -2.079 -0.342 -0.808
H 1.465 1.443 -2.005
C -0.601 -0.030 -1.061
H 3.205 1.625 1.194
C 0.083 0.401 0.252
H -2.580 0.576 -0.486
C 2.184 1.284 1.370
H 2.221 0.525 2.148
H -2.110 -0.072 1.937
H -3.344 -1.576 0.428
H 1.612 2.133 1.753
H -0.460 -1.505 -2.634
C 0.102 -1.198 -1.751
H 0.408 -1.567 1.081
H 0.298 -0.301 2.284
C 1.567 0.764 0.073
C -0.131 -0.651 1.346
H -0.570 0.819 -1.747
H -1.717 -1.737 2.329
H 0.192 -2.068 -1.101
H -2.552 -0.649 -1.744
H -1.854 -2.356 -0.064
H -0.427 1.317 0.583
H 1.182 2.703 -0.805
C -2.279 -1.404 0.266

**CC(C)[C@@H]1CCCC[C@H]1C, C10H20**

Harmonic vibrations (cm^-1): 64, 101, 165, 198, 226, 239, 264, 267, 298, 328, 371, 407, 421, 437, 460, 537, 577, 770, 821, 841, 875, 887, 920, 930, 946, 975, 985, 998, 1025, 1052, 1084, 1095, 1102, 1126, 1148, 1194, 1205, 1219, 1246, 1274, 1287, 1323, 1329, 1341, 1358, 1371, 1376, 1386, 1391, 1398, 1404, 1408, 1413, 1422, 1487, 1491, 1493, 1494, 1503, 1505, 1507, 1511, 1515, 1519, 2966, 2998, 3008, 3016, 3019, 3023, 3025, 3029, 3035, 3035, 3060, 3071, 3075, 3083, 3096, 3102, 3105, 3109, 3112, 3114
Zero-point energy: 177.8 kcal/mol
Entropy at 298.15 K (vibrations below 60 cm^-1 counted as 60): 421.8 J/(mol K)
Rotational constants (GHz): 1.798, 1.018, 0.773

30
C10H20
H -0.343 -0.877 -2.103
H 0.360 0.979 -2.967
H -0.964 2.427 0.252
H -1.483 -2.829 -1.095
C 0.957 0.794 2.097
H 1.451 2.308 -2.610
C -1.137 -2.254 0.961
H -1.008 0.466 1.312
H -1.612 -0.364 -1.004
H 1.399 1.853 -0.246
H 0.843 -1.902 1.725
H -0.435 -1.395 2.816
C -0.752 -2.266 -0.511
H -2.135 -1.819 1.068
C -0.017 0.003 1.233
C -0.618 2.287 -0.771
H 1.982 0.643 -2.359
H 1.975 0.423 1.963
C -0.630 -0.846 -1.051
C 0.612 1.386 -0.843
H 0.700 0.689 3.152
H 0.209 -2.777 -0.627
C -0.143 -1.426 1.764
H 0.953 1.857 1.861
H 1.346 -0.539 -0.310
H -1.190 -3.271 1.354
H -0.387 3.271 -1.181
C 0.380 -0.017 -0.252
H -1.443 1.876 -1.353
C 1.131 1.320 -2.277